Bond strengths (computed, isolated molecules, 298.15 K, some bonds left out, from a machine-learned potential, ±1.9 kJ/mol):

CS(=O)(=O)C(=O)C=O:

{"bond": "C-H", "radicals_formed": "[CH2]S(=O)(=O)C(=O)C=O + [H] (hydrogen atom)", "bond_dissociation_enthalpy_kj_per_mol": 440.9}
{"bond": "C-H", "radicals_formed": "CS(=O)(=O)C(=O)[C]=O + [H] (hydrogen atom)", "bond_dissociation_enthalpy_kj_per_mol": 345.1}
{"bond": "C-S", "radicals_formed": "[CH3] (methyl radical) + O=CC(=O)[S](=O)=O", "bond_dissociation_enthalpy_kj_per_mol": 293.1}
{"bond": "C-S", "radicals_formed": "C[S](=O)=O + O=[C]C=O", "bond_dissociation_enthalpy_kj_per_mol": 213.2}

CS(=O)C(=O)C(=O)Cl:

{"bond": "C-H", "radicals_formed": "[CH2]S(=O)C(=O)C(=O)Cl + [H] (hydrogen atom)", "bond_dissociation_enthalpy_kj_per_mol": 418.6}
{"bond": "C-S", "radicals_formed": "[CH3] (methyl radical) + O=[S]C(=O)C(=O)Cl", "bond_dissociation_enthalpy_kj_per_mol": 220.4}
{"bond": "C-S", "radicals_formed": "C[S]=O + O=[C]C(=O)Cl", "bond_dissociation_enthalpy_kj_per_mol": 164.2}

CSC(=O)C(=O)B(O)O:

{"bond": "B-O", "radicals_formed": "CSC(=O)C(=O)[B]O + [OH] (hydroxyl radical)", "bond_dissociation_enthalpy_kj_per_mol": 617.9}
{"bond": "O-H", "radicals_formed": "CSC(=O)C(=O)B([O])O + [H] (hydrogen atom)", "bond_dissociation_enthalpy_kj_per_mol": 476.1}
{"bond": "C-H", "radicals_formed": "[CH2]SC(=O)C(=O)B(O)O + [H] (hydrogen atom)", "bond_dissociation_enthalpy_kj_per_mol": 399.0}
{"bond": "C-B", "radicals_formed": "CSC(=O)[C]=O + O[B]O", "bond_dissociation_enthalpy_kj_per_mol": 396.5}
{"bond": "C-S", "radicals_formed": "[CH3] (methyl radical) + O=C([S])C(=O)B(O)O", "bond_dissociation_enthalpy_kj_per_mol": 329.0}
{"bond": "C-C", "radicals_formed": "CS[C]=O + O=[C]B(O)O", "bond_dissociation_enthalpy_kj_per_mol": 286.1}
{"bond": "C-S", "radicals_formed": "C[S] + O=[C]C(=O)B(O)O", "bond_dissociation_enthalpy_kj_per_mol": 285.2}

CSC(=O)C(=O)C#N:

{"bond": "C-C", "radicals_formed": "CSC(=O)[C]=O + [C]#N", "bond_dissociation_enthalpy_kj_per_mol": 431.7}
{"bond": "C-H", "radicals_formed": "[CH2]SC(=O)C(=O)C#N + [H] (hydrogen atom)", "bond_dissociation_enthalpy_kj_per_mol": 400.4}
{"bond": "C-S", "radicals_formed": "[CH3] (methyl radical) + N#CC(=O)C(=O)[S]", "bond_dissociation_enthalpy_kj_per_mol": 331.9}
{"bond": "C-S", "radicals_formed": "C[S] + N#CC(=O)[C]=O", "bond_dissociation_enthalpy_kj_per_mol": 304.4}
{"bond": "C-C", "radicals_formed": "CS[C]=O + N#C[C]=O", "bond_dissociation_enthalpy_kj_per_mol": 297.9}